# Computed conformers (isolated molecules, atoms numbered as in the SMILES, hydrogens last, ±0.1 kcal/mol)

## CC(=O)C[C@H]1C=C[C@@H](c2cccs2)C=C1

conformer	shape	ΔE (kcal/mol)
1	C1-C2-C4-C5 -167°; C2-C4-C5-C6 66°; C7-C8-C9-C10 -117°	0.00
2	C1-C2-C4-C5 164°; C2-C4-C5-C6 170°; C7-C8-C9-C10 -115°	0.00
3	C1-C2-C4-C5 167°; C2-C4-C5-C6 169°; C7-C8-C9-C10 35°	0.84
4	C1-C2-C4-C5 167°; C2-C4-C5-C6 169°; C7-C8-C9-C10 63°	1.00
5	C1-C2-C4-C5 -93°; C2-C4-C5-C6 -57°; C7-C8-C9-C10 30°	1.07

## CC(=O)C[C@H]1C=C[C@H](c2cccs2)C=C1

conformer	shape	ΔE (kcal/mol)
1	C1-C2-C4-C5 167°; C2-C4-C5-C6 169°; C7-C8-C9-C10 116°	0.00
2	C1-C2-C4-C5 -167°; C2-C4-C5-C6 67°; C7-C8-C9-C10 -60°	0.47
3	C1-C2-C4-C5 74°; C2-C4-C5-C6 61°; C7-C8-C9-C10 120°	1.65
4	C1-C2-C4-C5 70°; C2-C4-C5-C6 -78°; C7-C8-C9-C10 123°	1.74